**Reaction thermochemistry, calculated (isolated molecules, 298.15 K, from a machine-learned potential, ±1 kcal/mol)**

reaction,heat of reaction (kcal/mol),Gibbs energy of reaction (kcal/mol),log10 K
CN(C)c1cccc(Cc2ccccc2)n1 + nitric acid (O[N+](=O)[O-]) → CN(C)c1cccc(Cc2ccc([N+](=O)[O-])cc2)n1 + water (O),-31.7,-30.0,22.0
CN(C)c1cccc(Cc2ccccc2)n1 + chlorine (ClCl) → CN(C)c1cccc(Cc2ccccc2Cl)n1 + hydrogen chloride (Cl),-30.1,-29.2,21.4
CN(C)c1cccc(Cc2ccccc2)n1 + chlorine (ClCl) → CN(CCl)c1cccc(Cc2ccccc2)n1 + hydrogen chloride (Cl),-33.1,-31.8,23.3
CN(C)c1cccc(Cc2ccccc2)n1 + nitric acid (O[N+](=O)[O-]) → CN(C)c1cc([N+](=O)[O-])cc(Cc2ccccc2)n1 + water (O),-30.1,-28.7,21.0